# Bond dissociation enthalpies, calculated (gas phase, 298.15 K, ±2 kJ/mol)

## COC(C)CNC(C)=O

bond,radicals formed,bond dissociation enthalpy (kJ/mol)
C-C,C[CH]OC + [CH2]NC(C)=O,338.3
C-O,[CH3] + CC(=O)NCC(C)[O],349.9
C-C,CO[CH]CNC(C)=O + [CH3],366.7
C-O,C[O] + C[CH]CNC(C)=O,368.4
C-C,COC(C)CN[C]=O + [CH3],369.4
C-H,COC(C)[CH]NC(C)=O + [H],391.6
C-H,[CH2]OC(C)CNC(C)=O + [H],399.8
C-H,CO[C](C)CNC(C)=O + [H],400.6
C-N,COC(C)C[NH] + C[C]=O,408.5
C-H,[CH2]C(=O)NCC(C)OC + [H],411.8
C-N,[CH2]C(C)OC + CC([NH])=O,411.8
C-H,[CH2]C(CNC(C)=O)OC + [H],426.4
N-H,COC(C)C[N]C(C)=O + [H],448.6

## COC(C)CS(C)(=O)=O

bond,radicals formed,bond dissociation enthalpy (kJ/mol)
C-S,COC(C)C[S](=O)=O + [CH3],301.9
C-S,[CH2]C(C)OC + C[S](=O)=O,311.0
C-C,CO[CH]CS(C)(=O)=O + [CH3],356.0
C-O,C[O] + C[CH]CS(C)(=O)=O,356.9
C-O,[CH3] + CC([O])CS(C)(=O)=O,357.3
C-C,C[CH]OC + [CH2]S(C)(=O)=O,375.3
C-H,CO[C](C)CS(C)(=O)=O + [H],390.6
C-H,[CH2]OC(C)CS(C)(=O)=O + [H],403.9
C-H,[CH2]C(CS(C)(=O)=O)OC + [H],427.5
C-H,COC(C)[CH]S(C)(=O)=O + [H],428.2
C-H,[CH2]S(=O)(=O)CC(C)OC + [H],436.5